Calculated acidities of C#CCC(=S)CCOC (gas phase, 298.15 K, machine-learned potential, ±0.5 kcal/mol)

ion formed        atom  deprotonation enthalpy (kcal/mol)
[C-]#CCC(=S)CCOC  C     368.0